# Geometry and vibrations, calculated (isolated molecules, Å, at the energy minimum)

## FC(F)/C=C\[C@@H]1C[C@H]1c1ccc(Cl)cc1, C12H11ClF2

Vibrational wavenumbers, cm⁻¹: 26, 33, 52, 64, 89, 152, 170, 190, 264, 280, 343, 370, 402, 416, 427, 464, 524, 531, 588, 631, 646, 698, 726, 751, 793, 810, 838, 842, 919, 955, 966, 977, 981, 998, 1034, 1052, 1067, 1078, 1116, 1119, 1123, 1130, 1147, 1154, 1201, 1210, 1244, 1254, 1305, 1328, 1352, 1369, 1392, 1418, 1447, 1467, 1505, 1538, 1619, 1649, 1710, 3127, 3136, 3141, 3152, 3172, 3178, 3178, 3192, 3212, 3213, 3234
Zero-point energy: 5.448 eV
Entropy at 298.15 K (vibrations below 60 cm^-1 counted as 60): 496.2 J/(mol K)
Rotational constants (GHz): 0.954, 0.247, 0.214

26
C12H11ClF2
C 0.719 -0.430 0.554
H 1.902 0.824 1.962
H 1.450 1.419 -0.392
C 2.565 -0.237 -1.276
C -0.771 1.443 1.354
C 0.657 -1.286 -2.487
C -3.022 -0.137 0.943
H 3.633 -0.058 -1.224
H -3.901 -0.743 0.785
H -2.151 2.965 1.994
C -2.032 1.957 1.624
C 1.736 0.388 -0.213
F 0.379 -1.234 -3.818
H 0.699 -1.482 0.301
H 0.094 2.072 1.521
Cl -4.724 1.795 1.758
C -3.150 1.160 1.417
C -1.752 -0.637 0.678
C -0.610 0.139 0.879
H 2.772 -1.432 -2.999
C 1.983 0.039 1.225
H 2.730 -0.714 1.433
C 2.101 -0.993 -2.272
H -0.021 -0.610 -1.973
F 0.363 -2.559 -2.082
H -1.648 -1.650 0.308

## C[Si](C)(C)[C@@H](N)CCF, C6H16FNSi

Vibrational wavenumbers, cm⁻¹: 34, 48, 103, 127, 140, 154, 160, 175, 192, 203, 219, 234, 282, 305, 334, 439, 508, 616, 677, 684, 699, 705, 762, 764, 825, 859, 862, 875, 892, 913, 1003, 1060, 1102, 1131, 1184, 1260, 1260, 1287, 1288, 1295, 1318, 1366, 1399, 1419, 1458, 1461, 1462, 1465, 1472, 1474, 1480, 1530, 1672, 2963, 3025, 3028, 3029, 3031, 3062, 3082, 3106, 3109, 3110, 3111, 3113, 3116, 3117, 3492, 3571
Zero-point energy: 5.871 eV
Entropy at 298.15 K (vibrations below 60 cm^-1 counted as 60): 478.1 J/(mol K)
Rotational constants (GHz): 2.026, 0.725, 0.690

25
C6H16FNSi
H -1.444 -2.374 -0.110
F 1.322 -3.347 -0.433
C -0.071 -0.856 0.111
H 0.399 -0.584 -1.979
C -1.352 1.256 1.903
H -2.372 1.016 1.599
H 0.064 1.900 -1.793
N -1.434 -1.361 -0.129
H -0.121 -2.970 -1.777
C 1.569 1.544 1.052
H 1.546 -2.746 -2.336
C -0.678 1.950 -0.996
H 1.557 2.592 1.353
H -1.349 2.300 2.222
H 1.813 -0.769 -0.936
H -1.105 0.644 2.772
Si -0.132 0.991 0.510
C 0.798 -1.127 -1.117
H 0.408 -1.357 0.965
H 1.924 0.958 1.901
H -1.615 1.549 -1.385
H 2.299 1.442 0.247
H -0.833 3.003 -0.754
C 0.861 -2.585 -1.505
H -2.054 -1.069 0.615